A relaxed molecule, calculated positions (Å). Atoms in the order of the SMILES, hydrogens last

# O=C(O)[C@@H]1C=CCC[C@H]1O

Double bonds: O1=C2, C5=C6

atom x y z
O1 0.134 0.755 -2.777
C2 -0.738 0.528 -1.972
O3 -2.021 0.862 -2.197
C4 -0.536 -0.180 -0.654
C5 -1.275 0.484 0.481
C6 -0.761 0.576 1.708
C7 0.580 0.025 2.094
C8 1.135 -0.915 1.030
C9 0.954 -0.325 -0.351
O10 1.593 -1.173 -1.284
H11 -2.044 1.270 -3.072
H12 -0.943 -1.187 -0.811
H13 -2.253 0.890 0.268
H14 -1.337 1.078 2.476
H15 0.497 -0.497 3.049
H16 1.271 0.855 2.265
H17 0.615 -1.875 1.066
H18 2.193 -1.112 1.194
H19 1.406 0.675 -0.377
H20 1.531 -0.731 -2.136